## Tautomeric equilibria (calculated, gas phase, 298.15 K, ±0.4 kcal/mol)

tautomer A: tautomer B; ΔH (A to B) (kcal/mol); ΔG (A to B) (kcal/mol); B at equilibrium (%)
COCOC(C)=O: C=C(O)OCOC; 24.4; 25.3; <1
COCOCC(=O)O: COCOC=C(O)O; 23.1; 23.7; <1
COCOCC(C)=O: COCOC=C(C)O; 7.0; 7.4; <1
COCOCC(C)=O: C=C(O)COCOC; 10.1; 10.9; <1
COCOCC=O: COCOC=CO; 4.5; 5.1; <1
COCOCCC(=O)O: COCOCC=C(O)O; 23.5; 23.2; <1
COCOCCC(C)=O: COCOCC=C(C)O; 7.2; 8.0; <1
COCOCCC(C)=O: C=C(O)CCOCOC; 12.5; 12.1; <1